Conformers, computed (isolated molecules, atoms numbered as in the SMILES, hydrogens last, ±0.4 kJ/mol)

**OCCC1C=CC=C1**

conformer,shape,relative energy (kJ/mol)
1,H9-O1-C2-C3 63°; O1-C2-C3-C4 -68°; C2-C3-C4-C5 -57°,0.00
2,H9-O1-C2-C3 -179°; O1-C2-C3-C4 -60°; C2-C3-C4-C5 -66°,3.03
3,H9-O1-C2-C3 66°; O1-C2-C3-C4 60°; C2-C3-C4-C5 -176°,4.01
4,H9-O1-C2-C3 58°; O1-C2-C3-C4 65°; C2-C3-C4-C5 174°,5.69
5,H9-O1-C2-C3 -178°; O1-C2-C3-C4 -177°; C2-C3-C4-C5 177°,6.23

**C#CCC1C=CC=CC=C1**

conformer,shape,relative energy (kJ/mol)
1,C2-C3-C4-C5 61°,0.00
2,C2-C3-C4-C5 -179°,1.14
3,C2-C3-C4-C5 -175°,4.41
4,C2-C3-C4-C5 -65°,21.54

**C1=CC=CC(C2CCC2)C=C1**

conformer,shape,relative energy (kJ/mol)
1,C4-C5-C6-C7 -172°,0.00
2,C4-C5-C6-C7 -66°,4.34
3,C4-C5-C6-C7 -77°,13.57
4,C4-C5-C6-C7 -179°,21.69

**C1=CC=CC(Cc2ccccc2)C=C1**

conformer,shape,relative energy (kJ/mol)
1,C4-C5-C6-C7 -61°; C5-C6-C7-C8 105°,0.00
2,C4-C5-C6-C7 -175°; C5-C6-C7-C8 -98°,2.22
3,C4-C5-C6-C7 63°; C5-C6-C7-C8 0°,10.20
4,C4-C5-C6-C7 -65°; C5-C6-C7-C8 -90°,11.59

**C=C(C)C1C=CC=CC=C1**

conformer,shape,relative energy (kJ/mol)
1,C1-C2-C4-C5 -115°,0.00
2,C1-C2-C4-C5 65°,13.21

**CC(=O)C1C=CC=CC=C1**

conformer,shape,relative energy (kJ/mol)
1,C1-C2-C4-C5 -74°,0.00
2,C1-C2-C4-C5 163°,5.85
3,C1-C2-C4-C5 42°,13.93